Bond strengths, computed (isolated molecules, 298.15 K, ±2 kJ/mol):

NCC1CC(Cc2ccccc2)CCC1=O

bond,radicals formed,bond dissociation enthalpy (kJ/mol)
C-C,[CH2]N + O=C1[CH]CC(Cc2ccccc2)CC1,314.7
C-C,NCC1C[CH]CCC1=O + benzyl radical ([CH2]c1ccccc1),324.8
C-N,amino radical ([NH2]) + [CH2]C1CC(Cc2ccccc2)CCC1=O,365.0
C-H,NC[C]1CC(Cc2ccccc2)CCC1=O + hydrogen atom ([H]),376.6
C-H,NCC1CC([CH]c2ccccc2)CCC1=O + hydrogen atom ([H]),377.7
C-H,N[CH]C1CC(Cc2ccccc2)CCC1=O + hydrogen atom ([H]),385.9
C-H,NCC1CC(Cc2ccccc2)C[CH]C1=O + hydrogen atom ([H]),386.3
C-H,NCC1C[C](Cc2ccccc2)CCC1=O + hydrogen atom ([H]),409.7
C-H,NCC1CC(Cc2ccccc2)[CH]CC1=O + hydrogen atom ([H]),414.7
C-H,NCC1[CH]C(Cc2ccccc2)CCC1=O + hydrogen atom ([H]),414.9
N-H,[NH]CC1CC(Cc2ccccc2)CCC1=O + hydrogen atom ([H]),420.5
C-C,[CH2]C1CCC(=O)C(CN)C1 + phenyl radical ([c]1ccccc1),435.3
C-H,NCC1CC(Cc2c[c]ccc2)CCC1=O + hydrogen atom ([H]),470.9
C-H,NCC1CC(Cc2[c]cccc2)CCC1=O + hydrogen atom ([H]),470.9
C-H,NCC1CC(Cc2cc[c]cc2)CCC1=O + hydrogen atom ([H]),472.5

NCC1CC(Cl)CCC1=O

bond,radicals formed,bond dissociation enthalpy (kJ/mol)
C-C,[CH2]N + O=C1[CH]CC(Cl)CC1,319.8
C-Cl,NCC1C[CH]CCC1=O + chlorine atom ([Cl]),360.2
C-N,amino radical ([NH2]) + [CH2]C1CC(Cl)CCC1=O,366.4
C-H,NC[C]1CC(Cl)CCC1=O + hydrogen atom ([H]),380.6
C-H,NCC1CC(Cl)C[CH]C1=O + hydrogen atom ([H]),387.7
C-H,N[CH]C1CC(Cl)CCC1=O + hydrogen atom ([H]),387.7
C-H,NCC1C[C](Cl)CCC1=O + hydrogen atom ([H]),408.3
C-H,NCC1CC(Cl)[CH]CC1=O + hydrogen atom ([H]),410.1
C-H,NCC1[CH]C(Cl)CCC1=O + hydrogen atom ([H]),414.9
N-H,[NH]CC1CC(Cl)CCC1=O + hydrogen atom ([H]),426.1

NCC1CCC(=O)C(Br)C1

bond,radicals formed,bond dissociation enthalpy (kJ/mol)
C-Br,NCC1C[CH]C(=O)CC1 + bromine atom ([Br]),258.5
C-C,[CH2]N + O=C1CC[CH]CC1Br,345.5
C-N,amino radical ([NH2]) + [CH2]C1CCC(=O)C(Br)C1,360.4
C-H,NCC1CCC(=O)[C](Br)C1 + hydrogen atom ([H]),373.8
C-H,NCC1C[CH]C(=O)C(Br)C1 + hydrogen atom ([H]),384.5
C-H,N[CH]C1CCC(=O)C(Br)C1 + hydrogen atom ([H]),385.5
C-H,NCC1[CH]C(Br)C(=O)CC1 + hydrogen atom ([H]),397.2
C-H,NC[C]1CCC(=O)C(Br)C1 + hydrogen atom ([H]),409.3
C-H,NCC1[CH]CC(=O)C(Br)C1 + hydrogen atom ([H]),413.8
N-H,[NH]CC1CCC(=O)C(Br)C1 + hydrogen atom ([H]),417.6

NCC1CCC(=O)C(C(=O)O)C1

bond,radicals formed,bond dissociation enthalpy (kJ/mol)
C-C,[CH2]N + O=C(O)C1C[CH]CCC1=O,342.4
C-C,NCC1C[CH]C(=O)CC1 + O=[C]O,344.5
C-N,amino radical ([NH2]) + [CH2]C1CCC(=O)C(C(=O)O)C1,358.7
C-H,NCC1CCC(=O)[C](C(=O)O)C1 + hydrogen atom ([H]),359.5
C-H,NCC1C[CH]C(=O)C(C(=O)O)C1 + hydrogen atom ([H]),373.6
C-H,N[CH]C1CCC(=O)C(C(=O)O)C1 + hydrogen atom ([H]),384.2
C-H,NC[C]1CCC(=O)C(C(=O)O)C1 + hydrogen atom ([H]),409.8
C-H,NCC1[CH]C(C(=O)O)C(=O)CC1 + hydrogen atom ([H]),414.4
C-H,NCC1[CH]CC(=O)C(C(=O)O)C1 + hydrogen atom ([H]),416.6
N-H,[NH]CC1CCC(=O)C(C(=O)O)C1 + hydrogen atom ([H]),417.0
O-H,NCC1CCC(=O)C(C([O])=O)C1 + hydrogen atom ([H]),461.3
C-O,NCC1CCC(=O)C([C]=O)C1 + hydroxyl radical ([OH]),462.2

NCC1CCC(=O)C(CN)C1

bond,radicals formed,bond dissociation enthalpy (kJ/mol)
C-C,NCC1C[CH]C(=O)CC1 + [CH2]N,313.6
C-C,[CH2]N + NCC1C[CH]CCC1=O,341.3
C-N,amino radical ([NH2]) + [CH2]C1CCC(=O)C(CN)C1,360.1
C-N,[CH2]C1CC(CN)CCC1=O + amino radical ([NH2]),365.5
C-H,NC[C]1CC(CN)CCC1=O + hydrogen atom ([H]),375.4
C-H,N[CH]C1CCC(=O)C(CN)C1 + hydrogen atom ([H]),386.0
C-H,NCC1C[CH]C(=O)C(CN)C1 + hydrogen atom ([H]),386.1
C-H,N[CH]C1CC(CN)CCC1=O + hydrogen atom ([H]),394.9
C-H,NC[C]1CCC(=O)C(CN)C1 + hydrogen atom ([H]),408.3
C-H,NCC1[CH]C(CN)C(=O)CC1 + hydrogen atom ([H]),413.5
C-H,NCC1[CH]CC(=O)C(CN)C1 + hydrogen atom ([H]),413.9
N-H,[NH]CC1CCC(=O)C(CN)C1 + hydrogen atom ([H]),414.4
N-H,[NH]CC1CC(CN)CCC1=O + hydrogen atom ([H]),424.0

NCC1CCC(=O)C(Cl)C1

bond,radicals formed,bond dissociation enthalpy (kJ/mol)
C-Cl,NCC1C[CH]C(=O)CC1 + chlorine atom ([Cl]),314.4
C-C,[CH2]N + O=C1CC[CH]CC1Cl,344.9
C-N,amino radical ([NH2]) + [CH2]C1CCC(=O)C(Cl)C1,360.2
C-H,NCC1CCC(=O)[C](Cl)C1 + hydrogen atom ([H]),368.1
C-H,NCC1C[CH]C(=O)C(Cl)C1 + hydrogen atom ([H]),384.1
C-H,N[CH]C1CCC(=O)C(Cl)C1 + hydrogen atom ([H]),385.9
C-H,NCC1[CH]C(Cl)C(=O)CC1 + hydrogen atom ([H]),407.8
C-H,NC[C]1CCC(=O)C(Cl)C1 + hydrogen atom ([H]),409.6
C-H,NCC1[CH]CC(=O)C(Cl)C1 + hydrogen atom ([H]),413.8
N-H,[NH]CC1CCC(=O)C(Cl)C1 + hydrogen atom ([H]),420.7

NCC1CCC(=O)C(F)C1

bond,radicals formed,bond dissociation enthalpy (kJ/mol)
C-C,[CH2]N + O=C1CC[CH]CC1F,344.0
C-N,amino radical ([NH2]) + [CH2]C1CCC(=O)C(F)C1,360.0
C-H,NCC1CCC(=O)[C](F)C1 + hydrogen atom ([H]),368.6
C-H,NCC1C[CH]C(=O)C(F)C1 + hydrogen atom ([H]),384.4
C-H,N[CH]C1CCC(=O)C(F)C1 + hydrogen atom ([H]),385.4
C-H,NC[C]1CCC(=O)C(F)C1 + hydrogen atom ([H]),410.8
C-H,NCC1[CH]CC(=O)C(F)C1 + hydrogen atom ([H]),414.2
N-H,[NH]CC1CCC(=O)C(F)C1 + hydrogen atom ([H]),416.4
C-H,NCC1[CH]C(F)C(=O)CC1 + hydrogen atom ([H]),417.0
C-F,NCC1C[CH]C(=O)CC1 + fluorine atom ([F]),431.3

NCC1CCC(=O)C(N)C1

bond,radicals formed,bond dissociation enthalpy (kJ/mol)
C-H,NCC1CCC(=O)[C](N)C1 + hydrogen atom ([H]),311.0
C-N,NCC1C[CH]C(=O)CC1 + amino radical ([NH2]),330.9
C-C,[CH2]N + NC1C[CH]CCC1=O,341.8
C-N,amino radical ([NH2]) + [CH2]C1CCC(=O)C(N)C1,360.5
C-H,NCC1C[CH]C(=O)C(N)C1 + hydrogen atom ([H]),385.2
C-H,N[CH]C1CCC(=O)C(N)C1 + hydrogen atom ([H]),386.3
C-H,NC[C]1CCC(=O)C(N)C1 + hydrogen atom ([H]),408.7
C-H,NCC1[CH]CC(=O)C(N)C1 + hydrogen atom ([H]),413.6
N-H,[NH]CC1CCC(=O)C(N)C1 + hydrogen atom ([H]),415.2
C-H,NCC1[CH]C(N)C(=O)CC1 + hydrogen atom ([H]),415.6
N-H,[NH]C1CC(CN)CCC1=O + hydrogen atom ([H]),421.0